**Calculated reaction enthalpies from bond strengths (isolated molecules, 298.15 K, bond dissociation enthalpies in kcal/mol, from a machine-learned potential, ±0.5 kcal/mol)**

C=CCC(=NO)C(C)C + [H][H] (hydrogen) -> CC(C)C=NO + C=CC (propene)
Broken: C-C in C=CCC(=NO)C(C)C 81.2, H-H in [H][H] (hydrogen) 104.1
Formed: C-H in CC(C)C=NO 104.2, C-H in C=CC (propene) 87.4
ΔH = 185.3 - 191.6 = -6.3 kcal/mol

OB(O)CBr + N (ammonia) -> NB(O)O + CBr (bromomethane)
Broken: B-C in OB(O)CBr 104.8, N-H in N (ammonia) 107.2
Formed: B-N in NB(O)O 128.7, C-H in CBr (bromomethane) 100.6
ΔH = 212.0 - 229.3 = -17.3 kcal/mol

CS(=O)(=O)CC#CCS + Cl (hydrogen chloride) -> O=S(=O)(CCl)CC#CCS + [H][H] (hydrogen)
Broken: C-H in CS(=O)(=O)CC#CCS 104.7, Cl-H in Cl (hydrogen chloride) 103.0
Formed: C-Cl in O=S(=O)(CCl)CC#CCS 82.8, H-H in [H][H] (hydrogen) 104.1
ΔH = 207.7 - 186.9 = 20.8 kcal/mol